Bond lengths and angles of CCOc1cccc(Cl)c1 (calculated, isolated molecules, atoms numbered as in the SMILES, hydrogens last)

{"bond": "C1-C2", "length_angstrom": 1.508}
{"bond": "C2-O3", "length_angstrom": 1.422}
{"bond": "O3-C4", "length_angstrom": 1.356}
{"bond": "C4:C5", "length_angstrom": 1.397}
{"bond": "C5:C6", "length_angstrom": 1.383}
{"bond": "C6:C7", "length_angstrom": 1.395}
{"bond": "C7:C8", "length_angstrom": 1.383}
{"bond": "C8-Cl9", "length_angstrom": 1.734}
{"bond": "C8:C10", "length_angstrom": 1.393}
{"bond": "C10:C4", "length_angstrom": 1.392}
{"bond": "C1-H11", "length_angstrom": 1.088}
{"bond": "C1-H12", "length_angstrom": 1.088}
{"bond": "C1-H13", "length_angstrom": 1.089}
{"bond": "C2-H14", "length_angstrom": 1.093}
{"bond": "C2-H15", "length_angstrom": 1.093}
{"bond": "C5-H16", "length_angstrom": 1.080}
{"bond": "C6-H17", "length_angstrom": 1.081}
{"bond": "C7-H18", "length_angstrom": 1.079}
{"bond": "C10-H19", "length_angstrom": 1.078}

{"angle": "C1-C2-O3", "value_degrees": 107.2}
{"angle": "C2-O3-C4", "value_degrees": 117.6}
{"angle": "O3-C4-C5", "value_degrees": 115.8}
{"angle": "O3-C4-C10", "value_degrees": 124.0}
{"angle": "C5-C4-C10", "value_degrees": 120.2}
{"angle": "C4-C5-C6", "value_degrees": 119.8}
{"angle": "C5-C6-C7", "value_degrees": 121.0}
{"angle": "C6-C7-C8", "value_degrees": 118.1}
{"angle": "C7-C8-Cl9", "value_degrees": 119.4}
{"angle": "C7-C8-C10", "value_degrees": 122.3}
{"angle": "Cl9-C8-C10", "value_degrees": 118.3}
{"angle": "C8-C10-C4", "value_degrees": 118.5}